Relaxed molecules, computed positions (Å). Atoms in the order of the SMILES, hydrogens last

C[S@@](=O)C[C@H](CN)Oc1ccccc1:

Bonds of each atom but hydrogen, with their lengths:
C1: S2 1.794, H15 1.087, H16 1.088, H17 1.088
S2: C1 1.794, O3 1.486, C4 1.803
O3: S2 1.486
C4: S2 1.803, C5 1.525, H18 1.091, H19 1.090
C5: C4 1.525, C6 1.517, O8 1.424, H20 1.093
C6: C5 1.517, N7 1.458, H21 1.091, H22 1.095
N7: C6 1.458, H23 1.010, H24 1.011
O8: C5 1.424, C9 1.368
C9: O8 1.368, C10 1.395, C14 1.393
C10: C9 1.395, C11 1.385, H25 1.081
C11: C10 1.385, C12 1.393, H26 1.080
C12: C11 1.393, C13 1.387, H27 1.081
C13: C12 1.387, C14 1.395, H28 1.081
C14: C9 1.393, C13 1.395, H29 1.081

Double bond: S2=O3
Aromatic bonds: C9:C10, C9:C14, C10:C11, C11:C12, C12:C13, C13:C14

Angles: C1–S2–O3 107°, C1–S2–C4 96°, O3–S2–C4 106°, S2–C4–C5 109°, C4–C5–C6 112°, C4–C5–O8 110°, C6–C5–O8 106°, C5–C6–N7 110°, C5–O8–C9 118°, O8–C9–C10 115°, O8–C9–C14 125°, C10–C9–C14 120°, C9–C10–C11 120°, C10–C11–C12 120°, C11–C12–C13 119°, C12–C13–C14 121°, C9–C14–C13 119°

atom x y z
C1 -0.570 0.293 3.802
S2 0.560 1.035 2.623
O3 1.709 0.104 2.476
C4 -0.481 0.767 1.176
C5 0.263 1.222 -0.075
C6 0.095 2.706 -0.340
N7 -1.316 3.034 -0.503
O8 -0.260 0.559 -1.221
C9 0.100 -0.744 -1.433
C10 -0.467 -1.340 -2.560
C11 -0.159 -2.652 -2.879
C12 0.713 -3.385 -2.077
C13 1.269 -2.786 -0.956
C14 0.972 -1.465 -0.620
H15 -0.078 0.313 4.771
H16 -0.762 -0.734 3.498
H17 -1.489 0.874 3.834
H18 -0.688 -0.303 1.137
H19 -1.407 1.332 1.286
H20 1.329 1.000 0.020
H21 0.485 3.252 0.520
H22 0.713 2.960 -1.207
H23 -1.434 4.029 -0.633
H24 -1.671 2.580 -1.334
H25 -1.140 -0.755 -3.171
H26 -0.600 -3.102 -3.756
H27 0.953 -4.409 -2.326
H28 1.946 -3.343 -0.323
H29 1.417 -1.036 0.267

C=CCc1ccnc(OC(F)(F)F)n1:

Bonds of each atom but hydrogen, with their lengths:
C1: C2 1.331, H15 1.082, H16 1.079
C2: C1 1.331, C3 1.503, H17 1.084
C3: C2 1.503, C4 1.502, H18 1.090, H19 1.089
C4: C3 1.502, C5 1.391, N14 1.337
C5: C4 1.391, C6 1.384, H20 1.079
C6: C5 1.384, N7 1.335, H21 1.083
N7: C6 1.335, C8 1.322
C8: N7 1.322, O9 1.369, N14 1.319
O9: C8 1.369, C10 1.361
C10: O9 1.361, F11 1.325, F12 1.322, F13 1.326
F11: C10 1.325
F12: C10 1.322
F13: C10 1.326
N14: C4 1.337, C8 1.319

Double bond: C1=C2
Aromatic bonds: C4:C5, C4:N14, C5:C6, C6:N7, N7:C8, C8:N14

Angles: C1–C2–C3 124°, C2–C3–C4 111°, C3–C4–C5 122°, C3–C4–N14 117°, C5–C4–N14 121°, C4–C5–C6 117°, C5–C6–N7 123°, C6–N7–C8 114°, N7–C8–O9 112°, N7–C8–N14 129°, O9–C8–N14 119°, C8–O9–C10 120°, O9–C10–F11 113°, O9–C10–F12 106°, O9–C10–F13 113°, F11–C10–F12 108°, F11–C10–F13 109°, F12–C10–F13 108°, C4–N14–C8 116°

atom x y z
C1 -2.604 0.529 2.480
C2 -2.087 0.163 1.309
C3 -1.004 -0.868 1.157
C4 0.226 -0.258 0.549
C5 1.153 0.443 1.314
C6 2.234 0.991 0.646
N7 2.404 0.875 -0.673
C8 1.451 0.194 -1.285
O9 1.667 0.108 -2.634
C10 0.792 -0.565 -3.430
F11 -0.424 -0.038 -3.413
F12 1.267 -0.470 -4.660
F13 0.700 -1.850 -3.117
N14 0.379 -0.381 -0.774
H15 -2.269 0.080 3.406
H16 -3.378 1.278 2.541
H17 -2.436 0.625 0.393
H18 -0.763 -1.289 2.133
H19 -1.338 -1.670 0.501
H20 1.029 0.556 2.380
H21 2.999 1.546 1.174